Computed dissociation curves (isolated molecules, molecules kept rigid in the shapes that they have in contact, zero with the same shapes far apart, machine-learned potential, ±0.004 eV):

Fc1ccccc1 and c1ccc2[nH]ccc2c1, C···C

distance (Å)  interaction energy (eV)
2.83          -0.105
3.03          -0.211
3.23          -0.235
3.43          -0.221
3.63          -0.194
3.93          -0.148
4.23          -0.109
4.73          -0.065
5.23          -0.039
6.23          -0.016
7.23          -0.007
9.23          -0.002

C=C(O)COC and CC(C)=O, H···O

distance (Å)  interaction energy (eV)
1.43          -0.136
1.63          -0.348
1.83          -0.393
2.03          -0.370
2.23          -0.323
2.53          -0.248
2.83          -0.186
3.33          -0.114
3.83          -0.072
4.83          -0.033
5.83          -0.017
7.83          -0.007